Computed positions (bohr), molecules relaxed and distorted. Atoms in the order of the SMILES, hydrogens last

**C/N=C(/CP(C)C)Oc1ccccc1**

Relaxed:
30
positions
C 2.727 -3.983 -3.805
N 3.321 -2.898 -1.353
C 1.870 -1.250 -0.421
C 2.316 -0.149 2.141
P 0.812 -1.852 4.825
C 1.868 -5.096 4.231
C -2.476 -2.112 3.741
O -0.374 -0.588 -1.609
C -1.012 1.928 -1.756
C 0.791 3.781 -2.234
C 0.028 6.285 -2.443
C -2.508 6.932 -2.208
C -4.292 5.053 -1.767
C -3.553 2.544 -1.533
H 1.768 -5.788 -3.534
H 1.523 -2.780 -4.964
H 4.490 -4.360 -4.789
H 1.660 1.800 2.245
H 4.340 -0.164 2.509
H 3.899 -5.227 4.535
H 1.449 -5.732 2.319
H 0.932 -6.330 5.589
H -3.515 -3.217 5.135
H -2.643 -3.020 1.900
H -3.329 -0.241 3.649
H 2.755 3.258 -2.446
H 1.425 7.732 -2.805
H -3.090 8.882 -2.376
H -6.268 5.538 -1.593
H -4.909 1.058 -1.183

0.2191 hartree higher:
30
positions
C 2.756 -3.973 -3.848
N 3.044 -2.994 -1.308
C 1.764 -1.134 -0.404
C 2.371 -0.157 2.136
P 0.826 -1.855 4.887
C 1.795 -5.231 4.350
C -2.255 -2.082 3.658
O -0.040 -0.388 -1.364
C -1.162 1.918 -1.598
C 0.948 4.039 -2.262
C -0.058 6.250 -2.543
C -2.477 6.939 -2.189
C -4.574 4.792 -1.609
C -3.687 2.524 -1.666
H 1.881 -5.834 -3.502
H 1.645 -2.543 -4.827
H 4.432 -4.369 -4.771
H 1.825 1.946 2.047
H 4.445 -0.123 2.486
H 3.976 -5.326 4.702
H 1.537 -5.803 2.265
H 0.968 -6.290 5.767
H -3.527 -3.201 5.224
H -2.600 -3.009 1.830
H -3.474 -0.604 3.667
H 2.958 3.424 -2.388
H 1.531 7.571 -2.658
H -3.116 9.045 -2.493
H -6.326 5.423 -1.505
H -5.027 1.072 -1.127

**COCc1ccc(F)cc1**

Relaxed:
19
positions
C -3.756 2.682 2.139
O -3.823 0.038 2.496
C -3.099 -1.289 0.297
C -0.332 -1.000 -0.320
C 1.470 -1.298 1.582
C 4.029 -1.043 1.064
C 4.755 -0.501 -1.390
F 7.231 -0.252 -1.904
C 3.029 -0.196 -3.323
C 0.471 -0.442 -2.758
H -4.341 3.544 3.906
H -5.061 3.253 0.637
H -1.858 3.337 1.656
H -4.237 -0.675 -1.322
H -3.545 -3.262 0.678
H 0.849 -1.701 3.488
H 5.447 -1.257 2.516
H 3.682 0.240 -5.206
H -0.912 -0.182 -4.243

0.3406 hartree higher:
19
positions
C -4.212 2.765 2.311
O -3.790 -0.162 2.197
C -3.104 -1.239 0.402
C -0.425 -0.599 -0.043
C 1.285 -1.496 1.595
C 3.806 -0.923 1.546
C 4.629 -0.535 -1.310
F 6.966 -0.106 -2.242
C 3.094 -0.278 -3.624
C 0.817 -0.150 -2.606
H -4.209 3.558 4.001
H -5.483 3.449 0.361
H -1.642 3.190 1.617
H -4.362 -0.696 -1.394
H -3.880 -2.992 0.532
H 0.745 -1.744 3.502
H 5.475 -1.113 2.547
H 3.686 0.178 -5.235
H -0.795 -0.070 -4.361